Tautomeric equilibria, computed (gas phase, 298.15 K, ±1.7 kJ/mol):

tautomer A: tautomer B, ΔH (A to B) (kJ/mol), ΔG (A to B) (kJ/mol), B at equilibrium (%)
- C#CCOC(O)=NCN: C#CCOC(=O)NCN, -72.0, -76.3, >99
- CS(=O)C(O)C(O)=CO: CS(=O)C(O)C(O)C=O, -17.3, -18.0, >99
- CS(=O)C(O)C(=O)CO: CS(=O)C(O)C(O)C=O, 16.0, 14.6, <1
- CS(=O)C(O)=C(O)CO: CS(=O)C(O)C(O)C=O, -27.7, -25.8, >99
- CS(=O)C(=O)C(O)CO: CS(=O)C(O)C(O)C=O, -8.0, -7.7, 96